Calculated bond strengths of C=CC(C=O)C(N)=O (isolated molecules, 298.15 K, machine-learned potential, ±0.5 kcal/mol):

{"bond": "C-C", "radicals_formed": "vinyl radical, [CH]=C + NC(=O)[CH]C=O", "bond_dissociation_enthalpy_kcal_per_mol": 88.3}
{"bond": "C-C", "radicals_formed": "C=C[CH]C(N)=O + formyl radical, [CH]=O", "bond_dissociation_enthalpy_kcal_per_mol": 63.8}
{"bond": "C-C", "radicals_formed": "C=C[CH]C=O + N[C]=O", "bond_dissociation_enthalpy_kcal_per_mol": 65.7}
{"bond": "C-N", "radicals_formed": "C=CC([C]=O)C=O + amino radical, [NH2]", "bond_dissociation_enthalpy_kcal_per_mol": 100.8}
{"bond": "C-H", "radicals_formed": "[CH]=CC(C=O)C(N)=O + hydrogen atom, [H]", "bond_dissociation_enthalpy_kcal_per_mol": 110.4}
{"bond": "C-H", "radicals_formed": "C=[C]C(C=O)C(N)=O + hydrogen atom, [H]", "bond_dissociation_enthalpy_kcal_per_mol": 108.2}
{"bond": "C-H", "radicals_formed": "C=C[C](C=O)C(N)=O + hydrogen atom, [H]", "bond_dissociation_enthalpy_kcal_per_mol": 76.1}
{"bond": "C-H", "radicals_formed": "C=CC([C]=O)C(N)=O + hydrogen atom, [H]", "bond_dissociation_enthalpy_kcal_per_mol": 90.3}
{"bond": "N-H", "radicals_formed": "C=CC(C=O)C([NH])=O + hydrogen atom, [H]", "bond_dissociation_enthalpy_kcal_per_mol": 114.4}